Heats of reaction, calculated (isolated molecules, 298.15 K, from a machine-learned potential, ±0.9 kcal/mol):

reaction	type	reaction enthalpy (kcal/mol)	Gibbs energy of reaction (kcal/mol)	log10 K
CS(=O)(=O)CNc1cccc(C(F)(F)F)c1 + chlorine, ClCl ⇌ CS(=O)(=O)CNc1cccc(C(F)(F)F)c1Cl + hydrogen chloride, Cl	chlorination of the aromatic ring	-25.9	-25.1	18.4